Reaction enthalpies from bond strengths (calculated, gas phase, 298.15 K, bond dissociation enthalpies in kJ/mol, from a machine-learned potential, ±2 kJ/mol):

CCCNc1cccc(Br)c1 + hydrogen ([H][H]) → methane (C) + CCNc1cccc(Br)c1; broken C-C in CCCNc1cccc(Br)c1 376.7, H-H in hydrogen ([H][H]) 435.4; formed C-H in methane (C) 438.0, C-H in CCNc1cccc(Br)c1 427.2; ΔH 812.1 - 865.2 = -53.1 kJ/mol